## Computed heats of reaction (isolated molecules, 298.15 K, ±0.02 to 0.05 eV)

reaction	heat of reaction (eV)	Gibbs energy of reaction (eV)
CSC1NCCC1CN + hydrogen peroxide, OO → CS(=O)C1NCCC1CN + water, O	-2.319	-2.253
CSC1NCCC1CN + chlorine, ClCl → CSC1NC(Cl)CC1CN + hydrogen chloride, Cl	-1.555	-1.512
CSC1NCCC1Cl + water, O → CSC1NCCC1O + hydrogen chloride, Cl	0.185	0.226
CSC1NCCC1Cl + hydrogen peroxide, OO → CS(=O)C1NCCC1Cl + water, O	-2.289	-2.207
CSC1NCCC1N + chlorine, ClCl → CSC1NCCC1(N)Cl + hydrogen chloride, Cl	-1.550	-1.512
CSC1NCCC1N + chlorine, ClCl → CSC1NC(Cl)CC1N + hydrogen chloride, Cl	-1.581	-1.535
CSC1NCCCS1 + hydrogen peroxide, OO → CS(=O)C1NCCCS1 + water, O	-2.278	-2.198
CSC1NCCCS1 + chlorine, ClCl → ClCSC1NCCCS1 + hydrogen chloride, Cl	-1.255	-1.216
CSC1OCCC(C(=O)c2nccc(NC=O)n2)S1 + hydrogen peroxide, OO → CSC1OCCC(C(=O)c2nccc(NC=O)n2)S1=O + water, O	-2.055	-1.987
CSC1OCCC(C(=O)c2nccc(NC=O)n2)S1 + nitric acid, O[N+](=O)[O-] → CSC1OCCC(C(=O)c2nc(NC=O)cc([N+](=O)[O-])n2)S1 + water, O	-1.060	-0.999